## Bond lengths and angles (computed, isolated molecules, atoms numbered as in the SMILES, hydrogens last)

### CSc1nc(CSc2nonc2NOC(C)=O)ns1

bond     length (Å)
C1-S2    1.802
S2-C3    1.729
C3:N4    1.310
N4:C5    1.372
C5-C6    1.492
C6-S7    1.819
S7-C8    1.747
C8:N9    1.304
N9:O10   1.366
O10:N11  1.373
N11:C12  1.300
C12-N13  1.400
N13-O14  1.431
O14-C15  1.363
C15-C16  1.495
C15=O17  1.201
C5:N18   1.311
N18:S19  1.656
S19:C3   1.727
C12:C8   1.429

angle      value (degrees)
C1-S2-C3   99.9
S2-C3-N4   125.7
S2-C3-S19  122.6
N4-C3-S19  111.7
C3-N4-C5   108.5
N4-C5-C6   119.7
N4-C5-N18  119.8
C6-C5-N18  120.5
C5-C6-S7   112.7
C6-S7-C8   99.0
S7-C8-N9   123.1
S7-C8-C12  129.1
N9-C8-C12  107.8
C8-N9-O10  106.3

### NC(=O)[C@@H]1CCC[C@H]1C(N)=O

bond    length (Å)
N1-C2   1.352
C2=O3   1.223
C2-C4   1.515
C4-C5   1.533
C5-C6   1.525
C6-C7   1.528
C7-C8   1.535
C8-C9   1.524
C9-N10  1.353
C9=O11  1.219
C8-C4   1.557

angle      value (degrees)
N1-C2-O3   121.5
N1-C2-C4   116.4
O3-C2-C4   122.1
C2-C4-C5   117.5
C2-C4-C8   112.5
C5-C4-C8   105.2
C4-C5-C6   102.6
C5-C6-C7   102.7
C6-C7-C8   105.0
C7-C8-C9   112.7
C7-C8-C4   105.5
C9-C8-C4   110.1
C8-C9-N10  113.7
C8-C9-O11  122.9

### NC(=O)[C@H]1CCC[C@H]1C(N)=O

bond    length (Å)
N1-C2   1.352
C2=O3   1.223
C2-C4   1.513
C4-C5   1.531
C5-C6   1.543
C6-C7   1.545
C7-C8   1.529
C8-C9   1.525
C9-N10  1.357
C9=O11  1.220
C8-C4   1.543

angle      value (degrees)
N1-C2-O3   121.8
N1-C2-C4   116.4
O3-C2-C4   121.8
C2-C4-C5   118.6
C2-C4-C8   114.7
C5-C4-C8   103.3
C4-C5-C6   104.3
C5-C6-C7   106.0
C6-C7-C8   105.8
C7-C8-C9   110.7
C7-C8-C4   101.5
C9-C8-C4   111.4
C8-C9-N10  115.0
C8-C9-O11  122.3

### CC(=O)[C@@H]1CCC=C1CC(=O)O

bond     length (Å)
C1-C2    1.503
C2=O3    1.214
C2-C4    1.513
C4-C5    1.544
C5-C6    1.537
C6-C7    1.504
C7=C8    1.335
C8-C9    1.494
C9-C10   1.504
C10=O11  1.205
C10-O12  1.347
C8-C4    1.513

angle       value (degrees)
C1-C2-O3    122.3
C1-C2-C4    116.5
O3-C2-C4    121.2
C2-C4-C5    112.0
C2-C4-C8    114.5
C5-C4-C8    102.2
C4-C5-C6    104.4
C5-C6-C7    102.4
C6-C7-C8    112.0
C7-C8-C9    125.6
C7-C8-C4    110.7
C9-C8-C4    123.7
C8-C9-C10   114.4
C9-C10-O11  126.2